Calculated isomers of C11H14N2O3SSi (gas phase, 298.15 K, machine-learned potential, ±0.8 kcal/mol)

isomer: relative enthalpy (kcal/mol)
- C[Si](C)(C)C#CNS(=O)(=O)c1ccc(C=O)cn1: 48.6
- COc1cc(C(=O)O)c2nnsc2c1[Si](C)(C)C: 0.0